# Bond strengths (calculated, gas phase, 298.15 K, some bonds left out, from a machine-learned potential, ±0.7 kcal/mol)

## O=S(=O)(NC1CCCNCN1)c1ccccc1

bond: radicals formed; bond dissociation enthalpy (kcal/mol)
N-S: O=[S](=O)c1ccccc1 + [NH]C1CCCNCN1; 76.5
C-N: [NH]S(=O)(=O)c1ccccc1 + [CH]1CCCNCN1; 84.8
C-S: O=[S](=O)NC1CCCNCN1 + [c]1ccccc1; 84.2
N-H: O=S(=O)([N]C1CCCNCN1)c1ccccc1 + [H]; 99.5
C-H: O=S(=O)(N[C]1CCCNCN1)c1ccccc1 + [H]; 89.5
C-H: O=S(=O)(NC1[CH]CCNCN1)c1ccccc1 + [H]; 96.2
C-H: O=S(=O)(NC1C[CH]CNCN1)c1ccccc1 + [H]; 98.2
C-H: O=S(=O)(NC1CC[CH]NCN1)c1ccccc1 + [H]; 92.9
N-H: O=S(=O)(NC1CCC[N]CN1)c1ccccc1 + [H]; 95.2
C-H: O=S(=O)(NC1CCCN[CH]N1)c1ccccc1 + [H]; 95.5
N-H: O=S(=O)(NC1CCCNC[N]1)c1ccccc1 + [H]; 94.6
C-H: O=S(=O)(NC1CCCNCN1)c1[c]cccc1 + [H]; 113.3
C-H: O=S(=O)(NC1CCCNCN1)c1c[c]ccc1 + [H]; 113.2
C-H: O=S(=O)(NC1CCCNCN1)c1cc[c]cc1 + [H]; 112.2

## O=S(=O)(NC1CCCNCNC1)C1CC(F)NCO1

C-N: [NH]S(=O)(=O)C1CC(F)NCO1 + [CH]1CCCNCNC1; 90.4
C-S: O=[S](=O)NC1CCCNCNC1 + FC1C[CH]OCN1; 69.8
N-H: O=S(=O)([N]C1CCCNCNC1)C1CC(F)NCO1 + [H]; 103.6
C-H: O=S(=O)(N[C]1CCCNCNC1)C1CC(F)NCO1 + [H]; 92.2
C-H: O=S(=O)(NC1[CH]CCNCNC1)C1CC(F)NCO1 + [H]; 96.1
C-H: O=S(=O)(NC1C[CH]CNCNC1)C1CC(F)NCO1 + [H]; 97.3
N-H: O=S(=O)(NC1CCC[N]CNC1)C1CC(F)NCO1 + [H]; 96.4
C-H: O=S(=O)(NC1CCCN[CH]NC1)C1CC(F)NCO1 + [H]; 92.9
N-H: O=S(=O)(NC1CCCNC[N]C1)C1CC(F)NCO1 + [H]; 94.2
C-H: O=S(=O)(NC1[CH]NCNCCC1)C1CC(F)NCO1 + [H]; 94.5
C-H: O=S(=O)(NC1CCCNCNC1)[C]1CC(F)NCO1 + [H]; 96.1
C-H: O=S(=O)(NC1CCCNCNC1)C1C[C](F)NCO1 + [H]; 97.6
N-H: O=S(=O)(NC1CCCNCNC1)C1CC(F)[N]CO1 + [H]; 101.0

## O=S(=O)(NC1CCCO1)c1ccc2nnncc2c1

N-S: O=[S](=O)c1ccc2nnncc2c1 + [NH]C1CCCO1; 76.8
C-N: [NH]S(=O)(=O)c1ccc2nnncc2c1 + [CH]1CCCO1; 91.2
C-S: O=[S](=O)NC1CCCO1 + [c]1ccc2nnncc2c1; 84.4
N-H: O=S(=O)([N]C1CCCO1)c1ccc2nnncc2c1 + [H]; 104.5
C-H: O=S(=O)(N[C]1CCCO1)c1ccc2nnncc2c1 + [H]; 93.9
C-H: O=S(=O)(NC1[CH]CCO1)c1ccc2nnncc2c1 + [H]; 98.7
C-H: O=S(=O)(NC1C[CH]CO1)c1ccc2nnncc2c1 + [H]; 98.0
C-H: O=S(=O)(NC1CC[CH]O1)c1ccc2nnncc2c1 + [H]; 94.6
C-H: O=S(=O)(NC1CCCO1)c1[c]cc2nnncc2c1 + [H]; 114.3
C-H: O=S(=O)(NC1CCCO1)c1c[c]c2nnncc2c1 + [H]; 116.0
C-H: O=S(=O)(NC1CCCO1)c1[c]c2cnnnc2cc1 + [H]; 115.4

## O=S(=O)(NC1CCCc2ccccc21)C1CCCC1

N-S: O=[S](=O)C1CCCC1 + [NH]C1CCCc2ccccc21; 74.9
C-N: [NH]S(=O)(=O)C1CCCC1 + [CH]1CCCc2ccccc21; 75.7
C-S: O=[S](=O)NC1CCCc2ccccc21 + [CH]1CCCC1; 72.9
N-H: O=S(=O)([N]C1CCCc2ccccc21)C1CCCC1 + [H]; 99.5
C-H: O=S(=O)(N[C]1CCCc2ccccc21)C1CCCC1 + [H]; 82.5
C-H: O=S(=O)(NC1[CH]CCc2ccccc21)C1CCCC1 + [H]; 99.5
C-H: O=S(=O)(NC1C[CH]Cc2ccccc21)C1CCCC1 + [H]; 98.7
C-H: O=S(=O)(NC1CC[CH]c2ccccc21)C1CCCC1 + [H]; 85.8
C-H: O=S(=O)(NC1CCCc2[c]cccc21)C1CCCC1 + [H]; 112.4
C-H: O=S(=O)(NC1CCCc2c[c]ccc21)C1CCCC1 + [H]; 112.8
C-H: O=S(=O)(NC1CCCc2cc[c]cc21)C1CCCC1 + [H]; 112.8
C-H: O=S(=O)(NC1CCCc2ccc[c]c21)C1CCCC1 + [H]; 112.5
C-H: O=S(=O)(NC1CCCc2ccccc21)[C]1CCCC1 + [H]; 95.5
C-H: O=S(=O)(NC1CCCc2ccccc21)C1[CH]CCC1 + [H]; 96.7
C-H: O=S(=O)(NC1CCCc2ccccc21)C1C[CH]CC1 + [H]; 97.5

## O=S(=O)(NC1CCN1)c1ccccc1

N-S: O=[S](=O)c1ccccc1 + [NH]C1CCN1; 74.8
C-N: [NH]S(=O)(=O)c1ccccc1 + [CH]1CCN1; 91.7
C-S: O=[S](=O)NC1CCN1 + [c]1ccccc1; 84.3
N-H: O=S(=O)([N]C1CCN1)c1ccccc1 + [H]; 102.3
C-H: O=S(=O)(N[C]1CCN1)c1ccccc1 + [H]; 93.9
C-H: O=S(=O)(NC1[CH]CN1)c1ccccc1 + [H]; 102.8
C-H: O=S(=O)(NC1C[CH]N1)c1ccccc1 + [H]; 96.1
N-H: O=S(=O)(NC1CC[N]1)c1ccccc1 + [H]; 97.6
C-H: O=S(=O)(NC1CCN1)c1[c]cccc1 + [H]; 114.2
C-H: O=S(=O)(NC1CCN1)c1c[c]ccc1 + [H]; 113.1
C-H: O=S(=O)(NC1CCN1)c1cc[c]cc1 + [H]; 113.1

## O=S(=O)(NC1CCNC2OCCCC2C1)c1nnns1

N-S: O=[S](=O)c1nnns1 + [NH]C1CCNC2OCCCC2C1; 85.6
C-N: [NH]S(=O)(=O)c1nnns1 + [CH]1CCNC2OCCCC2C1; 95.9
C-S: O=[S](=O)NC1CCNC2OCCCC2C1 + [c]1nnns1; 82.6
N-H: O=S(=O)([N]C1CCNC2OCCCC2C1)c1nnns1 + [H]; 105.4
C-H: O=S(=O)(N[C]1CCNC2OCCCC2C1)c1nnns1 + [H]; 96.0
C-H: O=S(=O)(NC1[CH]CNC2OCCCC2C1)c1nnns1 + [H]; 96.9
C-H: O=S(=O)(NC1C[CH]NC2OCCCC2C1)c1nnns1 + [H]; 90.4
N-H: O=S(=O)(NC1CC[N]C2OCCCC2C1)c1nnns1 + [H]; 98.0
C-H: O=S(=O)(NC1CCN[C]2OCCCC2C1)c1nnns1 + [H]; 92.0
C-H: O=S(=O)(NC1CCNC2O[CH]CCC2C1)c1nnns1 + [H]; 96.6
C-H: O=S(=O)(NC1CCNC2OC[CH]CC2C1)c1nnns1 + [H]; 100.7
C-H: O=S(=O)(NC1CCNC2OCC[CH]C2C1)c1nnns1 + [H]; 99.0
C-H: O=S(=O)(NC1CCNC2OCCC[C]2C1)c1nnns1 + [H]; 96.1
C-H: O=S(=O)(NC1[CH]C2CCCOC2NCC1)c1nnns1 + [H]; 98.1